**Conformers, calculated (isolated molecules, atoms numbered as in the SMILES, hydrogens last, ±0.004 eV)**

**N#C[C@@](N)(O)CCc1ccccc1**

conformer	shape	energy above the lowest (eV)
1	C2-C3-N4-H14 65°; C2-C3-O5-H16 67°; C2-C3-C6-C7 -48°; C3-C6-C7-C8 -60°; C6-C7-C8-C9 105°	0.000
2	C2-C3-N4-H14 -164°; C2-C3-O5-H16 -74°; C2-C3-C6-C7 -62°; C3-C6-C7-C8 178°; C6-C7-C8-C9 87°	0.057
3	C2-C3-N4-H14 -74°; C2-C3-O5-H16 -162°; C2-C3-C6-C7 -60°; C3-C6-C7-C8 -179°; C6-C7-C8-C9 86°	0.061
4	C2-C3-N4-H14 -54°; C2-C3-O5-H16 65°; C2-C3-C6-C7 -47°; C3-C6-C7-C8 -59°; C6-C7-C8-C9 105°	0.063
5	C2-C3-N4-H14 52°; C2-C3-O5-H16 -58°; C2-C3-C6-C7 178°; C3-C6-C7-C8 176°; C6-C7-C8-C9 88°	0.095

**OCC[C@@]1(/C=N/[C@H]2CCCCS2)CC[C@H]1F**

conformer	shape	energy above the lowest (eV)
1	H17-O1-C2-C3 -179°; O1-C2-C3-C4 -179°; C2-C3-C4-C5 55°; C3-C4-C5-N6 -122°; C5-N6-C7-C8 131°; N6 on C7 axial	0.000
2	H17-O1-C2-C3 180°; O1-C2-C3-C4 -75°; C2-C3-C4-C5 52°; C3-C4-C5-N6 108°; C5-N6-C7-C8 119°; N6 on C7 axial	0.026
3	H17-O1-C2-C3 47°; O1-C2-C3-C4 48°; C2-C3-C4-C5 50°; C3-C4-C5-N6 124°; C5-N6-C7-C8 134°; N6 on C7 equatorial	0.039
4	H17-O1-C2-C3 73°; O1-C2-C3-C4 -49°; C2-C3-C4-C5 -50°; C3-C4-C5-N6 97°; C5-N6-C7-C8 129°; N6 on C7 equatorial; hydrogen bond O1-H···N6 2.20 Å	0.042
5	H17-O1-C2-C3 68°; O1-C2-C3-C4 174°; C2-C3-C4-C5 -176°; C3-C4-C5-N6 175°; C5-N6-C7-C8 127°; N6 on C7 axial	0.094

**CC(C)(C)[C@@H](O)C(=O)OCS(C)(=O)=O**

conformer	shape	energy above the lowest (eV)
1	C1-C2-C5-O6 -65°; C2-C5-O6-H25 103°; C2-C5-C7-O8 -103°; C5-C7-O9-C10 -180°; C7-O9-C10-S11 78°; hydrogen bond O6-H···O8 2.09 Å	0.000
2	C1-C2-C5-O6 170°; C2-C5-O6-H25 108°; C2-C5-C7-O8 -106°; C5-C7-O9-C10 -179°; C7-O9-C10-S11 83°; hydrogen bond O6-H···O8 2.06 Å	0.004
3	C1-C2-C5-O6 57°; C2-C5-O6-H25 98°; C2-C5-C7-O8 -97°; C5-C7-O9-C10 -176°; C7-O9-C10-S11 103°; hydrogen bond O6-H···O8 2.13 Å	0.006
4	C1-C2-C5-O6 -60°; C2-C5-O6-H25 94°; C2-C5-C7-O8 -96°; C5-C7-O9-C10 -177°; C7-O9-C10-S11 -98°; hydrogen bond O6-H···O8 2.17 Å	0.047
5	C1-C2-C5-O6 179°; C2-C5-O6-H25 79°; C2-C5-C7-O8 87°; C5-C7-O9-C10 176°; C7-O9-C10-S11 -102°	0.091

**C=C/C=C/[C@@H](O)C(C)=O**

conformer	shape	energy above the lowest (eV)
1	C1-C2-C3-C4 -180°; C3-C4-C5-O6 125°; C4-C5-O6-H16 125°; C4-C5-C7-C8 57°; hydrogen bond O6-H···O9 1.97 Å	0.000
2	C1-C2-C3-C4 180°; C3-C4-C5-O6 -10°; C4-C5-O6-H16 125°; C4-C5-C7-C8 55°; hydrogen bond O6-H···O9 1.97 Å	0.002
3	C1-C2-C3-C4 -180°; C3-C4-C5-O6 -9°; C4-C5-O6-H16 -59°; C4-C5-C7-C8 -98°	0.116

**C=C/C=C\[C@@H](O)C(C)=O**

conformer	shape	energy above the lowest (eV)
1	C1-C2-C3-C4 176°; C3-C4-C5-O6 138°; C4-C5-O6-H16 120°; C4-C5-C7-C8 63°; hydrogen bond O6-H···O9 1.97 Å	0.000
2	C1-C2-C3-C4 175°; C3-C4-C5-O6 138°; C4-C5-O6-H16 115°; C4-C5-C7-C8 69°; hydrogen bond O6-H···O9 1.98 Å	0.001
3	C1-C2-C3-C4 -177°; C3-C4-C5-O6 -55°; C4-C5-O6-H16 133°; C4-C5-C7-C8 52°; hydrogen bond O6-H···O9 1.99 Å	0.071
4	C1-C2-C3-C4 43°; C3-C4-C5-O6 123°; C4-C5-O6-H16 119°; C4-C5-C7-C8 65°; hydrogen bond O6-H···O9 1.96 Å	0.128
5	C1-C2-C3-C4 180°; C3-C4-C5-O6 163°; C4-C5-O6-H16 -167°; C4-C5-C7-C8 -67°	0.169

**CC(C)(C)/C=C(\CSc1c[nH]c(CN)c1)c1nsc(NN)n1**

conformer	shape	energy above the lowest (eV)
1	C1-C2-C5-C6 127°; C5-C6-C7-S8 108°; C6-C7-S8-C9 -63°; C7-S8-C9-C10 97°; N11-C12-C13-N14 35°	0.000
2	C1-C2-C5-C6 66°; C5-C6-C7-S8 96°; C6-C7-S8-C9 32°; C7-S8-C9-C10 87°; N11-C12-C13-N14 -33°; hydrogen bond N21-H···N22 2.17 Å	0.002
3	C1-C2-C5-C6 62°; C5-C6-C7-S8 121°; C6-C7-S8-C9 -63°; C7-S8-C9-C10 81°; N11-C12-C13-N14 37°	0.007
4	C1-C2-C5-C6 -8°; C5-C6-C7-S8 111°; C6-C7-S8-C9 -70°; C7-S8-C9-C10 -100°; N11-C12-C13-N14 -37°	0.014
5	C1-C2-C5-C6 143°; C5-C6-C7-S8 75°; C6-C7-S8-C9 66°; C7-S8-C9-C10 101°; N11-C12-C13-N14 -79°	0.084